Computed positions (Å), a relaxed molecule. Atoms in no particular order

atom x y z
H1 -1.667 -1.509 1.023
N2 2.241 0.666 -0.181
C3 -1.649 0.530 0.810
H4 0.408 -1.095 0.479
H5 -2.203 1.388 1.178
H6 1.859 -0.906 -1.494
N7 -0.593 0.730 0.129
H8 -2.900 -0.697 1.853
C9 0.105 -0.451 -0.357
H10 3.045 1.034 -0.670
H11 1.741 1.459 0.205
N12 -2.231 -0.681 1.106
C13 1.350 -0.024 -1.105
H14 1.041 0.591 -1.958
H15 -0.545 -1.035 -1.020

Bonds of each atom but hydrogen, with their lengths:
N2: H10 1.010, H11 1.014, C13 1.457
C3: H5 1.086, N7 1.272, N12 1.376
N7: C3 1.272, C9 1.455
C9: H4 1.098, N7 1.455, C13 1.514, H15 1.097
N12: H1 1.005, C3 1.376, H8 1.003
C13: N2 1.457, H6 1.090, C9 1.514, H14 1.096

Double bond: C3=N7

C3=N7 Z: N12 and C9 on the same side

SMILES: N/C=N\CCN

Atoms in the order of the SMILES: N12, C3, N7, C9, C13, N2